Computed conformers of CN(C)[C@H]1C=CCC[C@@H]1Br (gas phase, atoms numbered as in the SMILES, hydrogens last, from a machine-learned potential, ±0.1 kcal/mol)

| conformer | shape | energy above the lowest (kcal/mol) |
| --- | --- | --- |
| 1 | C1-N2-C4-C5 32° | 0.00 |
| 2 | C1-N2-C4-C5 163° | 0.07 |
| 3 | C1-N2-C4-C5 -49° | 0.51 |
| 4 | C1-N2-C4-C5 80° | 4.50 |